Electron affinities of radicals (computed, gas phase, 298.15 K, from a machine-learned potential, ±0.03 eV):

radical: anion; electron affinity (eV)
- COC(=O)[CH]C(C=O)S(C)(=O)=O: COC(=O)[CH-]C(C=O)S(C)(=O)=O; 2.779
- COC(=O)C[C](C=O)S(C)(=O)=O: COC(=O)C[C-](C=O)S(C)(=O)=O; 3.278
- [CH2]S(=O)(=O)C(C=O)CC(=O)OC: [CH2-]S(=O)(=O)C(C=O)CC(=O)OC; 2.779
- [CH2]C(=O)c1cc2cccc(-c3ccccc3)c2[nH]1: [CH2-]C(=O)c1cc2cccc(-c3ccccc3)c2[nH]1; 2.364
- CC(=O)C1=Cc2cccc(-c3ccccc3)c2[N]1: CC(=O)c1cc2cccc(-c3ccccc3)c2[n-]1; 3.022
- [CH2]C(=O)CC(c1ccccc1)S(C)=O: [CH2-]C(=O)CC(c1ccccc1)S(C)=O; 2.388
- CC(=O)[CH]C(c1ccccc1)S(C)=O: CC(=O)[CH-]C(c1ccccc1)S(C)=O; 2.513
- CC(=O)C[C](c1ccccc1)S(C)=O: CC(=O)C[C-](c1ccccc1)S(C)=O; 2.081
- [CH2]S(=O)C(CC(C)=O)c1ccccc1: [CH2-]S(=O)C(CC(C)=O)c1ccccc1; 2.081
- Cc1cccc(S(=O)(=O)[N]C[N+](=O)[O-])c1: Cc1cccc(S(=O)(=O)[N-]C[N+](=O)[O-])c1; 3.942
- [NH]C(=O)c1ccc2c(c1)CSCS2: [NH-]C(=O)c1ccc2c(c1)CSCS2; 3.250